**Geometry of C#C[C@@H]1CCC[C@H](C)[C@H]1Cl, C9H13Cl, calculated (gas phase, Å, at the energy minimum)**

23
C#C[C@@H]1CCC[C@H](C)[C@H]1Cl C9H13Cl
H 1.2772 3.0723 0.7714
H -1.0368 2.4847 0.2085
C -0.1766 -1.3534 0.2117
Cl 2.3503 -0.8984 1.0854
C -1.8640 0.5018 -0.0497
C 0.2449 -2.6561 -0.3013
H -2.2054 -1.6035 -0.4479
H 1.3096 -0.2633 -0.9079
C 0.5659 -3.7176 -0.7732
H 0.8633 -4.6551 -1.1718
C -0.7283 1.5065 -0.1639
C 0.5188 1.0622 0.6022
H -2.7308 0.8403 -0.6180
H 2.5044 1.8302 1.0376
H -0.4654 1.6404 -1.2187
C 1.6285 2.0920 0.4499
H 1.9303 2.1716 -0.5962
H -0.4339 -1.4606 1.2699
H 0.2590 0.9681 1.6620
C 0.9499 -0.3194 0.1207
C -1.4147 -0.8610 -0.5511
H -1.1679 -0.8041 -1.6145
H -2.1782 0.4223 0.9947

Rotational constants (GHz): 1.357, 1.083, 0.645